## Tautomeric equilibria, calculated (isolated molecules, 298.15 K, ±0.2 to 0.6 kcal/mol)

tautomer A,tautomer B,ΔH (A to B) (kcal/mol),ΔG (A to B) (kcal/mol)
NCC1CCC(=C(N)O)C([N+](=O)[O-])C1,NCC1CCC(C(N)=O)C([N+](=O)[O-])C1,-24.8,-24.6
NCC1CCC(C(N)=O)C(=[N+]([O-])O)C1,NCC1CCC(C(N)=O)C([N+](=O)[O-])C1,-12.3,-12.2
NCC1CCC(=C(N)O)C(=[N+]([O-])O)C1,NCC1CCC(C(N)=O)C([N+](=O)[O-])C1,-24.1,-24.8
N=C(O)C1CCC(CN)CC1[N+](=O)[O-],NCC1CCC(C(N)=O)C([N+](=O)[O-])C1,-14.2,-14.6
Cc1ccc(C=C(O)OC[SiH3])cc1,Cc1ccc(CC(=O)OC[SiH3])cc1,-22.1,-21.6
N=NCC=O,NN=CC=O,-10.8,-9.8
N=NC=CO,NN=CC=O,-8.2,-8.9
CC(C)=C1NC(S(C)(=O)=O)=CO1,CC(C)c1nc(S(C)(=O)=O)co1,-23.1,-22.5
CSCC(O)=NCB(O)O,CSCC(=O)NCB(O)O,-14.9,-14.4
CSC=C(O)NCB(O)O,CSCC(=O)NCB(O)O,-23.5,-23.1
N=CC(=N)O,N=CC(N)=O,-10.4,-11.1
CC(O)=Nc1cc[nH]c1,CC(=O)Nc1cc[nH]c1,-11.9,-12.5
C=C(O)Nc1cc[nH]c1,CC(=O)Nc1cc[nH]c1,-26.0,-26.4